Vibrations (calculated, isolated molecules, harmonic)

**O=C(Nc1nnno1)[C@@H]1CC[C@@H]2S[C@@H]3NCC[C@H]3C[C@H]2C1, C13H19N5O2S**

Vibrational wavenumbers, cm⁻¹: 25, 44, 51, 64, 82, 87, 114, 120, 167, 200, 225, 237, 300, 309, 314, 318, 323, 339, 345, 399, 419, 439, 461, 499, 564, 596, 602, 637, 670, 678, 701, 721, 752, 766, 770, 808, 820, 827, 867, 880, 906, 911, 932, 944, 957, 972, 991, 998, 1018, 1040, 1044, 1061, 1088, 1100, 1110, 1117, 1124, 1129, 1149, 1152, 1169, 1193, 1200, 1210, 1220, 1238, 1252, 1275, 1287, 1299, 1305, 1308, 1321, 1322, 1332, 1348, 1355, 1366, 1377, 1382, 1387, 1396, 1410, 1433, 1450, 1464, 1480, 1488, 1494, 1500, 1503, 1522, 1537, 1630, 1786, 2991, 2992, 2999, 3008, 3017, 3034, 3037, 3048, 3054, 3058, 3065, 3080, 3090, 3092, 3099, 3109, 3118, 3496, 3595
Zero-point energy: 208.0 kcal/mol
Entropy at 298.15 K (vibrations below 60 cm^-1 counted as 60): 578.1 J/(mol K)
Rotational constants (GHz): 0.568, 0.144, 0.126

**O=C(Nc1nnno1)[C@@H]1CC[C@@H]2S[C@H]3NCC[C@H]3C[C@H]2C1, C13H19N5O2S**

Vibrational wavenumbers, cm⁻¹: 26, 44, 46, 67, 84, 89, 95, 120, 192, 212, 225, 240, 277, 309, 313, 317, 336, 338, 366, 403, 433, 439, 468, 513, 560, 597, 618, 636, 669, 672, 699, 716, 720, 757, 766, 819, 831, 834, 855, 879, 891, 907, 916, 927, 964, 976, 987, 995, 999, 1021, 1040, 1058, 1068, 1077, 1105, 1118, 1128, 1131, 1138, 1167, 1174, 1196, 1206, 1212, 1217, 1219, 1244, 1275, 1285, 1302, 1305, 1308, 1313, 1326, 1333, 1350, 1361, 1366, 1377, 1385, 1386, 1398, 1412, 1432, 1438, 1450, 1479, 1486, 1493, 1498, 1503, 1536, 1538, 1630, 1788, 2991, 3002, 3011, 3023, 3033, 3035, 3036, 3049, 3052, 3054, 3071, 3078, 3079, 3090, 3093, 3107, 3109, 3565, 3596
Zero-point energy: 208.0 kcal/mol
Entropy at 298.15 K (vibrations below 60 cm^-1 counted as 60): 576.7 J/(mol K)
Rotational constants (GHz): 0.547, 0.153, 0.132

**O=C(Nc1nnno1)[C@@H]1CCCS1, C6H8N4O2S**

Vibrational wavenumbers, cm⁻¹: 29, 41, 61, 89, 116, 193, 207, 318, 345, 356, 396, 496, 508, 547, 625, 670, 694, 701, 751, 770, 792, 825, 868, 903, 909, 968, 991, 1006, 1035, 1051, 1061, 1115, 1139, 1149, 1196, 1216, 1270, 1300, 1306, 1341, 1370, 1421, 1452, 1491, 1494, 1499, 1511, 1625, 1787, 3048, 3065, 3077, 3099, 3109, 3129, 3139, 3516
Zero-point energy: 97.5 kcal/mol
Entropy at 298.15 K (vibrations below 60 cm^-1 counted as 60): 452.0 J/(mol K)
Rotational constants (GHz): 1.647, 0.392, 0.355

**O=C(Nc1nnno1)[C@@H]1CSC[C@@H](O)C[C@@H]1S, C8H12N4O3S2**

Vibrational wavenumbers, cm⁻¹: 31, 46, 56, 80, 87, 117, 136, 150, 179, 192, 219, 242, 278, 296, 308, 320, 340, 361, 427, 443, 463, 510, 564, 586, 629, 649, 665, 682, 709, 746, 765, 788, 800, 844, 869, 882, 918, 936, 975, 1006, 1011, 1029, 1051, 1077, 1109, 1127, 1156, 1181, 1207, 1217, 1244, 1263, 1276, 1289, 1328, 1337, 1362, 1372, 1376, 1403, 1415, 1427, 1452, 1465, 1465, 1477, 1490, 1627, 1775, 2701, 3043, 3056, 3068, 3072, 3074, 3087, 3101, 3125, 3129, 3581, 3796
Zero-point energy: 136.0 kcal/mol
Entropy at 298.15 K (vibrations below 60 cm^-1 counted as 60): 547.7 J/(mol K)
Rotational constants (GHz): 0.599, 0.252, 0.227

**O=C(Nc1nnno1)[C@@H]1CSC[C@H](O)C[C@@H]1S, C8H12N4O3S2**

Vibrational wavenumbers, cm⁻¹: 31, 46, 57, 95, 103, 124, 143, 173, 191, 220, 248, 264, 275, 280, 311, 318, 334, 364, 406, 429, 438, 481, 498, 605, 615, 669, 682, 723, 735, 764, 773, 799, 830, 842, 860, 886, 945, 948, 966, 1000, 1040, 1044, 1061, 1081, 1102, 1125, 1141, 1178, 1200, 1214, 1235, 1250, 1267, 1295, 1308, 1311, 1330, 1356, 1380, 1399, 1434, 1439, 1451, 1464, 1470, 1503, 1542, 1629, 1778, 2690, 3002, 3040, 3058, 3062, 3089, 3098, 3109, 3116, 3132, 3588, 3833
Zero-point energy: 136.3 kcal/mol
Entropy at 298.15 K (vibrations below 60 cm^-1 counted as 60): 541.1 J/(mol K)
Rotational constants (GHz): 0.771, 0.218, 0.204

**O=C(Nc1nnno1)N[C@@H]1CNCC[C@@H]2CCCN[C@@H]21, C11H19N7O2**

Vibrational wavenumbers, cm⁻¹: 18, 39, 51, 80, 107, 110, 125, 130, 201, 213, 235, 249, 284, 290, 310, 332, 356, 392, 408, 430, 445, 498, 520, 532, 552, 582, 607, 638, 660, 666, 749, 762, 774, 775, 811, 826, 843, 850, 864, 888, 912, 941, 960, 968, 996, 1013, 1024, 1040, 1062, 1068, 1078, 1096, 1105, 1126, 1144, 1146, 1168, 1184, 1196, 1215, 1234, 1262, 1275, 1284, 1296, 1311, 1320, 1334, 1345, 1355, 1364, 1373, 1380, 1384, 1389, 1398, 1417, 1427, 1440, 1458, 1482, 1490, 1494, 1496, 1497, 1511, 1512, 1530, 1542, 1594, 1641, 1790, 2922, 2941, 3014, 3020, 3024, 3028, 3029, 3047, 3062, 3062, 3072, 3073, 3082, 3084, 3095, 3490, 3525, 3528, 3634
Zero-point energy: 207.3 kcal/mol
Entropy at 298.15 K (vibrations below 60 cm^-1 counted as 60): 557.5 J/(mol K)
Rotational constants (GHz): 0.659, 0.175, 0.169